# Reaction thermochemistry (calculated, gas phase, 298.15 K, machine-learned potential, ±0.9 kcal/mol)

{"reaction": "COc1ccc(COCOCCCl)cc1 + O[N+](=O)[O-] = COc1ccc(COCOCCCl)c([N+](=O)[O-])c1 + O", "type": "nitration of the aromatic ring with nitric acid", "heat_of_reaction_kcal_per_mol": -27.8, "delta_g_kcal_per_mol": -25.4}
{"reaction": "COc1ccc(COCOCCCl)cc1 + ClCl = COc1ccc(COCOCCCl)cc1Cl + Cl", "type": "chlorination of the aromatic ring", "heat_of_reaction_kcal_per_mol": -26.3, "delta_g_kcal_per_mol": -25.6}
{"reaction": "COc1ccc(COCOCCCl)cc1 + O = COc1ccc(COCOCCO)cc1 + Cl", "type": "exchange of chlorine for hydroxyl", "heat_of_reaction_kcal_per_mol": 3.5, "delta_g_kcal_per_mol": 4.9}
{"reaction": "COc1ccc(COCOCCCl)cc1 = C=COCOCc1ccc(OC)cc1 + Cl", "type": "loss of hydrogen chloride", "heat_of_reaction_kcal_per_mol": 11.7, "delta_g_kcal_per_mol": 0.8}
{"reaction": "COc1ccc(COCOCCCl)cc1 + O[N+](=O)[O-] = COc1ccc(COCOCCCl)cc1[N+](=O)[O-] + O", "type": "nitration of the aromatic ring with nitric acid", "heat_of_reaction_kcal_per_mol": -24.4, "delta_g_kcal_per_mol": -22.7}
{"reaction": "COc1ccc(COCOCCCl)cc1 + ClCl = COc1ccc(C(Cl)OCOCCCl)cc1 + Cl", "type": "chlorination of a saturated carbon", "heat_of_reaction_kcal_per_mol": -32.7, "delta_g_kcal_per_mol": -32.1}
{"reaction": "COc1ccc(COCOCCCl)cc1 + C = CCOCOCc1ccc(OC)cc1 + CCl", "type": "exchange of groups with methane", "heat_of_reaction_kcal_per_mol": 3.4, "delta_g_kcal_per_mol": 2.1}
{"reaction": "COc1ccc(COCOCCCl)cc1 + C = CCCl + COCOCc1ccc(OC)cc1", "type": "exchange of groups with methane", "heat_of_reaction_kcal_per_mol": 4.5, "delta_g_kcal_per_mol": 1.9}